# Calculated electron affinities of radicals (gas phase, 298.15 K, ±0.02 eV)

radical: anion; electron affinity (eV)
[NH]CC1CC1: [NH-]CC1CC1; 0.764
COC(=O)N1CCOC(C[NH])C1: COC(=O)N1CCOC(C[NH-])C1; 1.135
O=S(=O)(Nc1ccsn1)C1CCC2[N]CCC2C1: O=S(=O)(Nc1ccsn1)C1CCC2[N-]CCC2C1; 1.220
N#C[C]1CCC2CCCCC12: N#C[C-]1CCC2CCCCC12; 1.252
N[C]1CC(O)OC1=O: N[C-]1CC(O)OC1=O; 1.336
CC(C)(C)C1=CC=C(C2CC2)[N]1: CC(C)(C)c1ccc(C2CC2)[n-]1; 1.977
O=S(=O)(Nc1ccsn1)[C]1CCC2NCCC2C1: O=S(=O)(Nc1ccsn1)[C-]1CCC2NCCC2C1; 2.253
[CH2]C(=O)NCNC(=O)NCSC: [CH2-]C(=O)NCNC(=O)NCSC; 2.278
CSC[N]C(=O)NCNC(C)=O: CSC[N-]C(=O)NCNC(C)=O; 3.042
CSCNC(=O)[N]CNC(C)=O: CSCNC(=O)[N-]CNC(C)=O; 3.198
CSCNC(=O)NC[N]C(C)=O: CSCNC(=O)NC[N-]C(C)=O; 3.332
O=S(=O)([N]c1ccsn1)C1CCC2NCCC2C1: O=S(=O)([N-]c1ccsn1)C1CCC2NCCC2C1; 3.363